## Computed effects of one substituent (isolated molecules, 298.15 K, ±0.5 kcal/mol)

### Bond dissociation enthalpy

substituent,molecule,product,bond dissociation enthalpy (kcal/mol)
fluoro,C#CC(N)C(=O)OCF,C#CC(N)[C]=O + [O]CF,93.9
bromo,C#CC(N)C(=O)OCBr,C#CC(N)[C]=O + [O]CBr,95.6
chloro,C#CC(N)C(=O)OCCl,C#CC(N)[C]=O + [O]CCl,95.8
acetoxy,C#CC(N)C(=O)OCOC(C)=O,C#CC(N)[C]=O + CC(=O)OC[O],96.3
methylthio,C#CC(N)C(=O)OCSC,C#CC(N)[C]=O + CSC[O],97.3
nitro,C#CC(N)C(=O)OC[N+](=O)[O-],C#CC(N)[C]=O + [O]C[N+](=O)[O-],98.3
hydroxy,C#CC(N)C(=O)OCO,C#CC(N)[C]=O + [O]CO,98.7
amino,C#CC(N)C(=O)OCN,C#CC(N)[C]=O + NC[O],99.4
methylsulfonyl,C#CC(N)C(=O)OCS(C)(=O)=O,C#CC(N)[C]=O + CS(=O)(=O)C[O],99.6
ethynyl,C#CCOC(=O)C(N)C#C,C#CC[O] + C#CC(N)[C]=O,99.6
hydroxymethyl,C#CC(N)C(=O)OCCO,C#CC(N)[C]=O + [O]CCO,99.7
dimethylamino,C#CC(N)C(=O)OCN(C)C,C#CC(N)[C]=O + CN(C)C[O],99.7
phenyl,C#CC(N)C(=O)OCc1ccccc1,C#CC(N)[C]=O + [O]Cc1ccccc1,99.9
vinyl,C#CC(N)C(=O)OCC=C,C#CC(N)[C]=O + C=CC[O],100.0
H,C#CC(N)C(=O)OC,C#CC(N)[C]=O + C[O],100.1
methyl,C#CC(N)C(=O)OCC,C#CC(N)[C]=O + CC[O],100.3
ethyl,C#CC(N)C(=O)OCCC,C#CC(N)[C]=O + CCC[O],100.4
benzyl,C#CC(N)C(=O)OCCc1ccccc1,C#CC(N)[C]=O + [O]CCc1ccccc1,100.4
methoxycarbonyl,C#CC(N)C(=O)OCC(=O)OC,C#CC(N)[C]=O + COC(=O)C[O],100.8
acetamido,C#CC(N)C(=O)OCNC(C)=O,C#CC(N)[C]=O + CC(=O)NC[O],100.8

substituent,molecule,product,bond dissociation enthalpy (kcal/mol)
vinyl,C=CCCCC(F)(F)F,C=C[CH]CCC(F)(F)F + [H],86.7
4-methylphenyl,Cc1ccc(CCCC(F)(F)F)cc1,Cc1ccc([CH]CCC(F)(F)F)cc1 + [H],88.3
4-aminophenyl,Nc1ccc(CCCC(F)(F)F)cc1,Nc1ccc([CH]CCC(F)(F)F)cc1 + [H],88.8
dimethylamino,CN(C)CCCC(F)(F)F,CN(C)[CH]CCC(F)(F)F + [H],92.4
cyano,N#CCCCC(F)(F)F,N#C[CH]CCC(F)(F)F + [H],93.9
carbamoyl,NC(=O)CCCC(F)(F)F,NC(=O)[CH]CCC(F)(F)F + [H],94.9
carboxy,O=C(O)CCCC(F)(F)F,O=C(O)[CH]CCC(F)(F)F + [H],95.0
hydroxy,OCCCC(F)(F)F,O[CH]CCC(F)(F)F + [H],95.4
nitro,O=[N+]([O-])CCCC(F)(F)F,O=[N+]([O-])[CH]CCC(F)(F)F + [H],96.9
cyclopropyl,FC(F)(F)CCCC1CC1,FC(F)(F)CC[CH]C1CC1 + [H],97.4
acetoxy,CC(=O)OCCCC(F)(F)F,CC(=O)O[CH]CCC(F)(F)F + [H],98.3
bromo,FC(F)(F)CCCBr,FC(F)(F)CC[CH]Br + [H],99.1
isopropyl,CC(C)CCCC(F)(F)F,CC(C)[CH]CCC(F)(F)F + [H],99.3
allyl,C=CCCCCC(F)(F)F,C=CC[CH]CCC(F)(F)F + [H],99.6
benzyl,FC(F)(F)CCCCc1ccccc1,FC(F)(F)CC[CH]Cc1ccccc1 + [H],99.6
2-oxopropyl,CC(=O)CCCCC(F)(F)F,CC(=O)C[CH]CCC(F)(F)F + [H],99.8
fluoro,FCCCC(F)(F)F,F[CH]CCC(F)(F)F + [H],99.9
methylsulfonyl,CS(=O)(=O)CCCC(F)(F)F,CS(=O)(=O)[CH]CCC(F)(F)F + [H],100.0
methoxymethyl,COCCCCC(F)(F)F,COC[CH]CCC(F)(F)F + [H],100.1
H,CCCC(F)(F)F,[CH2]CCC(F)(F)F + [H],101.8

### Loss of hydrogen from the alcohol

substituent,molecule,product,reaction enthalpy (kcal/mol)
methoxy,COC(O)C[N+](=O)[O-],COC(=O)C[N+](=O)[O-] + [H][H],7.1
hydroxy,O=[N+]([O-])CC(O)O,O=C(O)C[N+](=O)[O-] + [H][H],7.9
benzyl,O=[N+]([O-])CC(O)Cc1ccccc1,O=C(Cc1ccccc1)C[N+](=O)[O-] + [H][H],19.9
allyl,C=CCC(O)C[N+](=O)[O-],C=CCC(=O)C[N+](=O)[O-] + [H][H],20.1
methoxymethyl,COCC(O)C[N+](=O)[O-],COCC(=O)C[N+](=O)[O-] + [H][H],20.6
propargyl,C#CCC(O)C[N+](=O)[O-],C#CCC(=O)C[N+](=O)[O-] + [H][H],21.5
trimethylsilyl,C[Si](C)(C)C(O)C[N+](=O)[O-],C[Si](C)(C)C(=O)C[N+](=O)[O-] + [H][H],22.0
carbamoyl,NC(=O)C(O)C[N+](=O)[O-],NC(=O)C(=O)C[N+](=O)[O-] + [H][H],23.0
H,O=[N+]([O-])CCO,O=CC[N+](=O)[O-] + [H][H],23.3